## Geometry, calculated (isolated molecules, Å, at the energy minimum)

33
C14H18O
H 1.166 2.816 -2.779
H 1.078 0.783 -1.398
C 1.946 -0.401 2.940
C 0.291 0.976 -2.116
H -1.282 -1.973 -1.954
C 0.488 -0.771 2.883
H 0.814 -2.959 3.003
C -0.655 2.384 -3.831
C -1.757 0.338 -3.195
H -0.613 3.275 -4.440
H -2.574 -0.362 -3.317
H -2.483 1.674 -4.707
C 0.049 -2.200 2.930
C -1.706 1.485 -3.979
C -0.851 -1.152 -1.375
C -1.364 -1.031 1.113
H 3.268 1.196 2.344
C -0.047 -1.437 1.631
H -2.110 -0.805 1.868
H -2.724 -0.565 -0.389
C -1.715 -0.898 -0.172
C -0.762 0.072 -2.255
O 1.817 1.034 0.959
H -0.186 -0.059 3.347
H -0.876 -2.431 3.437
H 0.871 0.875 0.917
H 2.530 -1.155 2.406
C 0.343 2.125 -2.898
C 2.205 0.965 2.324
H 0.150 -1.462 -1.077
H 1.685 1.735 2.904
H 2.295 -0.391 3.976
H 0.709 -1.681 0.898

Structure: OCC[C@@H]1C[C@H]1/C=C\Cc1ccccc1

33
C11H10FN5O6
O -0.783 3.929 -3.793
C -0.686 0.750 -0.996
H -1.297 -1.310 4.800
C -1.725 2.569 -2.087
N -2.855 2.427 -1.400
C -1.730 3.685 -3.096
O 0.036 -2.342 -1.368
C 1.757 -0.928 1.593
H -3.462 3.962 -2.479
H 2.367 -2.886 -1.156
O -2.872 4.366 -3.142
C 0.206 -1.439 -0.301
H -0.633 -1.478 0.385
C 1.444 -1.895 0.484
H 0.271 1.950 -2.539
N -2.938 1.466 -0.487
O -1.174 -1.399 2.510
C -0.607 1.767 -1.934
C -0.288 -1.071 3.258
O -0.392 -1.046 4.584
H 2.984 -1.241 -0.875
O 2.861 0.478 2.762
H 1.135 0.022 -1.415
C 1.046 -0.620 2.793
N 1.745 0.234 3.490
N 2.869 -0.251 1.606
N 0.388 -0.080 -0.744
C 2.643 -2.158 -0.399
H 3.459 -2.542 0.206
C -1.902 0.662 -0.287
H -2.053 -0.073 0.491
H -0.899 -2.419 -1.566
F 1.088 -3.090 1.103

Structure: C[C@@](F)(c1nonc1C(=O)O)[C@H](O)Nc1cnnc(C(=O)O)c1

37
C12H21Cl2NO
H 0.518 -4.290 0.830
C -0.144 1.735 0.036
H -1.768 -1.705 -1.612
H -1.271 -0.022 0.626
C 0.537 0.130 1.790
H -1.802 2.406 1.219
H -0.699 1.275 -3.351
H 0.919 1.988 -0.067
Cl 0.547 -1.524 2.501
H -0.683 3.690 0.768
Cl 1.604 3.154 2.389
H 1.620 -2.748 -1.568
H 0.525 0.918 3.788
C 0.335 -0.634 -0.653
C -0.202 1.110 -2.393
H 0.851 1.371 -2.532
C -0.306 -0.359 -2.015
C -0.224 0.251 0.466
H 0.255 -0.957 -2.746
C 1.260 -2.820 -0.534
C -0.741 2.651 1.095
H 2.061 -2.474 0.128
C -0.041 1.037 2.867
H 1.732 -4.900 -0.305
H 1.588 0.370 1.625
C -0.076 2.493 2.446
H -0.577 3.092 3.202
H -1.069 0.720 3.065
H -0.706 3.039 -1.569
O 0.117 -2.005 -0.358
N -1.713 -0.750 -1.944
H -2.126 -0.725 -2.867
C 0.874 -4.239 -0.197
H 1.413 -0.441 -0.735
C -0.813 1.983 -1.310
H -1.880 1.769 -1.228
H 0.081 -4.586 -0.857

Structure: CCO[C@@H]1[C@@H]2[C@@H](CC[C@@H]1N)C[C@H](Cl)C[C@H]2Cl